**Tautomers, calculated (gas phase, 298.15 K, machine-learned potential, ±1.5 kJ/mol)**

| tautomer A | tautomer B | ΔH (A to B) (kJ/mol) | ΔG (A to B) (kJ/mol) | B at equilibrium (%) |
| --- | --- | --- | --- | --- |
| C=C(O)CS(C)(=O)=O | CC(O)=CS(C)(=O)=O | -23.9 | -24.6 | >99 |
| C=C(O)CS(C)(=O)=O | CC(=O)CS(C)(=O)=O | -38.7 | -41.9 | >99 |
| C=C(O)CS(C)=O | CC(O)=CS(C)=O | -17.6 | -19.1 | >99 |
| C=C(O)CS(C)=O | CC(=O)CS(C)=O | -33.5 | -37.1 | >99 |
| C=C(O)C[Si](C)(C)C | CC(O)=C[Si](C)(C)C | -6.4 | -6.9 | 94 |
| C=C(O)C[Si](C)(C)C | CC(=O)C[Si](C)(C)C | -55.4 | -56.5 | >99 |
| C=C(O)Cc1ccco1 | CC(=O)Cc1ccco1 | -49.4 | -52.9 | >99 |
| C=C(O)Cc1ccco1 | CC(O)=Cc1ccco1 | -35.9 | -35.3 | >99 |
| C=CC=C(O)CC1CC1 | CC=CC(O)=CC1CC1 | -9.5 | -10.6 | 99 |
| C=CC=C(O)CC1CC1 | C=CCC(O)=CC1CC1 | 13.9 | 12.5 | <1 |
| C=CC=C(O)CC1CC1 | C=CCC(=O)CC1CC1 | -21.6 | -24.9 | >99 |
| C=CC=C(O)CC1CC1 | CC=CC(=O)CC1CC1 | -38.7 | -41.8 | >99 |
| C=CCC(=C)O | C=CC=C(C)O | -24.1 | -24.4 | >99 |
| C=CCC(=C)O | CC=CC(C)=O | -66.4 | -68.1 | >99 |
| C=CCC(=C)O | C=C(O)C=CC | -22.1 | -21.5 | >99 |
| C=CCC(=C)O | C=CCC(C)=O | -46.7 | -49.7 | >99 |